Calculated enthalpies of isomers (gas phase, 298.15 K)

C15H23N3OS2 (±1.3 kJ/mol)

| isomer | ΔH relative to the lowest isomer listed (kJ/mol) |
| --- | --- |
| CC[C@@H]1CS[C@H](Cc2nccnc2C=O)[C@]1(SC)N(C)C | 0 |
| CC[C@@H]1CS[C@H](Cc2nccnc2C=O)[C@@]1(SC)N(C)C | 12 |
| CC[C@@H]1CS[C@@H](Cc2nccnc2C=O)[C@]1(SC)N(C)C | 16 |
| CC[C@@H]1CS[C@@H](Cc2nccnc2C=O)[C@@]1(SC)N(C)C | 25 |

C14H24N2O3Si (±4 kJ/mol)

| isomer | ΔH relative to the lowest isomer listed (kJ/mol) |
| --- | --- |
| CO[C@@H]1[C@@H](Oc2ncc([Si](C)(C)C)[nH]2)O[C@@H]2CCC[C@H]12 | 0 |
| COC(=O)C#C[C@@H]1CCN[C@@H]2CN[C@](O)([Si](C)(C)C)[C@@H]12 | 146 |

C8H15N (±0.8 kJ/mol)

| isomer | ΔH relative to the lowest isomer listed (kJ/mol) |
| --- | --- |
| CC[C@@H]1C[C@@H]1/C=C/CN | 0 |
| CC[C@@H]1C[C@H]1/C=C/CN | 1 |
| CC[C@@H]1C[C@H]1/C=C\CN | 2 |
| CC[C@@H]1C[C@@H]1/C=C\CN | 6 |

C5H11NS (±0.7 kJ/mol)

| isomer | ΔH relative to the lowest isomer listed (kJ/mol) |
| --- | --- |
| CS[C@@H]1C[C@H]1CN | 0 |
| CS[C@@H]1C[C@@H]1CN | 4 |